A relaxed molecule: calculated positions (Å); atoms in no particular order

atom x y z
C1 -0.60 0.16 1.35
C2 -1.30 -1.52 -1.89
F3 2.02 2.58 1.65
H4 -1.06 0.26 2.32
C5 0.60 0.80 1.07
F6 2.12 0.81 2.86
H7 -2.23 -2.04 -1.71
C8 1.29 1.59 2.15
O9 -1.45 -2.39 -3.95
O10 -0.79 -1.63 -3.05
C11 0.59 -0.07 -1.17
F12 0.42 2.12 3.02
H13 2.13 1.19 -0.38
C14 -1.21 -0.60 0.37
H15 1.04 -0.16 -2.14
C16 -0.63 -0.72 -0.90
C17 1.20 0.69 -0.18
H18 -2.15 -1.09 0.57

SMILES: [O-]/[O+]=C/c1ccc(C(F)(F)F)cc1